Electron affinities of radicals, calculated (isolated molecules, 298.15 K, ±2 kJ/mol)

radical,anion,electron affinity (kJ/mol)
[C]#Cc1cc2ccc(C(N)=O)cc2o1,[C-]#Cc1cc2ccc(C(N)=O)cc2o1,347.7
C#Cc1cc2ccc(C([NH])=O)cc2o1,C#Cc1cc2ccc(C([NH-])=O)cc2o1,307.1